**Calculated geometry and vibrations (isolated molecules, Å, at the energy minimum)**

ON[C@H]1CCC[C@H]1/N=C\c1[nH]nnc1O, C8H13N5O2:

Frequencies (harmonic, cm-1): 48, 66, 72, 94, 125, 135, 167, 198, 220, 261, 292, 333, 343, 382, 405, 441, 485, 548, 586, 661, 678, 687, 707, 736, 810, 817, 851, 875, 901, 916, 945, 956, 981, 1004, 1019, 1039, 1065, 1078, 1137, 1157, 1164, 1172, 1220, 1229, 1232, 1254, 1272, 1296, 1311, 1318, 1340, 1346, 1357, 1365, 1385, 1410, 1422, 1443, 1487, 1489, 1495, 1516, 1550, 1643, 1683, 3041, 3054, 3060, 3071, 3079, 3111, 3121, 3123, 3134, 3372, 3451, 3811, 3832
Zero-point energy: 603 kJ/mol
Entropy at 298.15 K (vibrations below 60 cm^-1 counted as 60): 490.0 J/(mol K)
Rotational constants (GHz): 1.096, 0.377, 0.310

28
C8H13N5O2
O -2.5572 0.8393 -1.8685
N -1.5903 0.2640 -0.9737
C -0.3872 1.0853 -1.0451
C -0.5282 2.5505 -0.6111
C 0.8590 2.9432 -0.0548
C 1.7250 1.6756 -0.1645
C 0.7263 0.5208 -0.1516
N 0.2566 0.3439 1.2172
C 0.0277 -0.8302 1.6677
C 0.0297 -2.1026 0.9488
N -0.4339 -2.3036 -0.3166
N -0.3869 -3.5774 -0.6703
N 0.1324 -4.2478 0.3378
C 0.3758 -3.3814 1.3362
O 0.8973 -3.7583 2.5144
H -2.8197 0.0945 -2.4138
H -2.0030 0.4160 -0.0560
H -0.0366 1.0285 -2.0765
H -1.2877 2.6205 0.1680
H -0.8510 3.1781 -1.4379
H 0.7713 3.2453 0.9856
H 1.3016 3.7733 -0.6014
H 2.2631 1.6560 -1.1139
H 2.4531 1.5835 0.6383
H 1.1493 -0.3986 -0.5640
H -0.2127 -0.9087 2.7249
H -0.8988 -1.5981 -0.8902
H 1.0251 -4.7114 2.4711

ON[C@H]1CCC[C@@H]1/N=C/c1[nH]nnc1O, C8H13N5O2:

Frequencies (harmonic, cm-1): 21, 39, 52, 63, 106, 122, 158, 215, 234, 275, 293, 310, 351, 361, 398, 446, 466, 506, 606, 621, 626, 654, 698, 717, 745, 776, 816, 863, 881, 922, 951, 969, 980, 1007, 1014, 1049, 1090, 1118, 1124, 1128, 1164, 1171, 1203, 1216, 1238, 1263, 1276, 1290, 1305, 1324, 1327, 1335, 1358, 1360, 1375, 1404, 1408, 1436, 1494, 1497, 1503, 1524, 1553, 1655, 1702, 3004, 3039, 3052, 3064, 3072, 3075, 3101, 3113, 3128, 3469, 3650, 3810, 3842
Zero-point energy: 602 kJ/mol
Entropy at 298.15 K (vibrations below 60 cm^-1 counted as 60): 500.7 J/(mol K)
Rotational constants (GHz): 1.258, 0.279, 0.256

28
C8H13N5O2
O 1.3291 -1.9975 -1.3458
N 0.6018 -2.3506 -0.1528
C 0.9247 -1.3826 0.8834
C 2.3460 -1.5075 1.4284
C 2.6843 -0.1139 2.0080
C 1.4675 0.7777 1.6932
C 0.8157 0.0971 0.4975
N -0.5623 0.4805 0.2964
C -0.9057 0.8026 -0.8897
C -2.2730 1.1755 -1.1713
N -3.2526 1.2112 -0.2321
N -4.4201 1.5888 -0.7326
N -4.2383 1.8102 -2.0157
C -2.9460 1.5678 -2.3085
O -2.4448 1.7060 -3.5450
H 1.7783 -2.8165 -1.5624
H -0.3665 -2.2001 -0.4201
H 0.1929 -1.5689 1.6754
H 2.4205 -2.3051 2.1642
H 3.0134 -1.7538 0.6040
H 2.8782 -0.1518 3.0777
H 3.5804 0.2856 1.5361
H 1.7347 1.8140 1.4947
H 0.7540 0.7699 2.5189
H 1.4154 0.2607 -0.4061
H -0.2076 0.8164 -1.7293
H -3.1512 0.9939 0.7450
H -3.1689 1.9904 -4.1116

ON[C@H]1CCC[C@@H]1/N=C\c1[nH]nnc1O, C8H13N5O2:

Frequencies (harmonic, cm-1): 29, 75, 88, 117, 149, 156, 193, 208, 266, 295, 307, 343, 365, 381, 416, 437, 545, 550, 590, 628, 662, 679, 703, 735, 816, 866, 868, 877, 915, 940, 955, 963, 976, 987, 1012, 1032, 1051, 1092, 1123, 1152, 1162, 1179, 1194, 1208, 1230, 1254, 1263, 1292, 1312, 1321, 1342, 1352, 1362, 1373, 1390, 1397, 1424, 1468, 1478, 1483, 1496, 1511, 1584, 1645, 1685, 3032, 3051, 3055, 3058, 3062, 3109, 3119, 3125, 3127, 3212, 3472, 3812, 3819
Zero-point energy: 604 kJ/mol
Entropy at 298.15 K (vibrations below 60 cm^-1 counted as 60): 477.1 J/(mol K)
Rotational constants (GHz): 1.197, 0.379, 0.309

28
C8H13N5O2
O -0.7511 2.3761 1.2182
N 0.4450 1.5829 1.1702
C 0.0790 0.1826 1.4039
C -0.7540 -0.0947 2.6653
C -1.6954 -1.2226 2.2468
C -2.0673 -0.8220 0.8222
C -0.7354 -0.3855 0.2090
N -0.0699 -1.5575 -0.3453
C 0.7438 -1.4261 -1.3216
C 1.2223 -0.2242 -1.9923
N 1.3219 1.0445 -1.5017
N 1.8715 1.8729 -2.3768
N 2.1354 1.1849 -3.4693
C 1.7653 -0.0873 -3.2564
O 1.9107 -1.0517 -4.1791
H -0.6918 2.9145 0.4249
H 0.9860 1.9090 1.9655
H 1.0358 -0.3431 1.4540
H -1.3349 0.7957 2.9066
H -0.1276 -0.3406 3.5214
H -1.1634 -2.1747 2.2305
H -2.5554 -1.3235 2.9059
H -2.5249 -1.6202 0.2423
H -2.7463 0.0322 0.8464
H -0.8812 0.3860 -0.5521
H 1.1557 -2.3420 -1.7374
H 1.1006 1.3790 -0.5549
H 2.3255 -0.6444 -4.9462

O=N[C@H](CS)C1CCC1, C6H11NOS:

Frequencies (harmonic, cm-1): 62, 70, 78, 112, 146, 222, 240, 298, 328, 389, 456, 572, 646, 725, 770, 787, 818, 899, 912, 942, 965, 984, 1030, 1066, 1092, 1114, 1140, 1208, 1218, 1250, 1261, 1265, 1271, 1284, 1292, 1308, 1355, 1382, 1462, 1485, 1492, 1518, 1585, 2704, 3054, 3057, 3063, 3067, 3070, 3074, 3120, 3125, 3126, 3140
Zero-point energy: 431 kJ/mol
Entropy at 298.15 K (vibrations below 60 cm^-1 counted as 60): 421.0 J/(mol K)
Rotational constants (GHz): 2.323, 0.807, 0.633

20
C6H11NOS
O -1.5026 -2.4127 0.3515
N -1.6082 -1.2690 0.7258
C -0.3105 -0.5496 0.8071
C -0.3265 0.3044 2.0604
S -0.2993 -0.6484 3.6019
C -0.2205 0.3025 -0.4474
C -0.0500 -0.4081 -1.8088
C 0.9460 0.7029 -2.2089
C 1.1162 1.0356 -0.7101
H 0.4951 -1.2866 0.8289
H 0.5703 0.9218 2.0895
H -1.1908 0.9663 2.0506
H -1.4937 -1.2292 3.4405
H -1.0578 1.0024 -0.4810
H -0.9373 -0.5481 -2.4211
H 0.4500 -1.3684 -1.6824
H 1.8337 0.4088 -2.7624
H 0.4469 1.5116 -2.7392
H 1.9493 0.4827 -0.2749
H 1.1899 2.0811 -0.4200

CCO[C@H]1C[C@]1(Cl)Sc1cnccn1, C9H11ClN2OS:

Frequencies (harmonic, cm-1): 28, 44, 48, 69, 110, 124, 166, 186, 236, 252, 268, 284, 364, 397, 410, 460, 481, 487, 510, 586, 626, 762, 775, 793, 819, 829, 850, 906, 917, 948, 985, 1009, 1025, 1053, 1068, 1084, 1112, 1138, 1149, 1159, 1189, 1190, 1209, 1211, 1262, 1308, 1312, 1381, 1409, 1417, 1442, 1479, 1492, 1494, 1508, 1531, 1564, 1608, 3007, 3050, 3085, 3124, 3130, 3136, 3151, 3173, 3176, 3201, 3251
Zero-point energy: 502 kJ/mol
Entropy at 298.15 K (vibrations below 60 cm^-1 counted as 60): 499.1 J/(mol K)
Rotational constants (GHz): 0.817, 0.404, 0.320

25
C9H11ClN2OS
C 2.1740 -2.2756 1.7330
C 1.5572 -1.1942 0.8835
O 1.6330 -1.6235 -0.4766
C 1.0886 -0.7138 -1.3512
C 0.6488 -1.2664 -2.6633
C -0.3935 -0.7867 -1.6756
Cl -1.3482 -2.0094 -0.8565
S -1.2534 0.6695 -2.1694
C -1.5383 1.4884 -0.6345
C -2.4103 2.5885 -0.6410
N -2.6671 3.2828 0.4570
C -2.0611 2.8673 1.5771
C -1.2100 1.7758 1.5809
N -0.9350 1.0791 0.4719
H 3.2099 -2.4452 1.4460
H 1.6242 -3.2068 1.6118
H 2.1459 -1.9892 2.7833
H 0.5144 -1.0158 1.1471
H 2.0979 -0.2477 0.9891
H 1.5021 0.2891 -1.3108
H 0.7985 -0.6886 -3.5627
H 0.7231 -2.3388 -2.7602
H -2.9025 2.8969 -1.5548
H -2.2682 3.4190 2.4831
H -0.7298 1.4452 2.4926

CP(C)/C=C/C=C\C=C/c1ccccc1, C14H17P:

Frequencies (harmonic, cm-1): 18, 29, 37, 62, 78, 118, 159, 167, 198, 200, 215, 235, 260, 287, 325, 360, 389, 414, 447, 482, 558, 599, 626, 686, 702, 715, 722, 748, 780, 796, 819, 827, 832, 855, 864, 893, 928, 939, 968, 975, 992, 994, 1006, 1011, 1018, 1025, 1050, 1101, 1136, 1173, 1200, 1204, 1223, 1257, 1281, 1314, 1321, 1328, 1333, 1357, 1399, 1465, 1467, 1467, 1476, 1482, 1483, 1530, 1594, 1622, 1648, 1656, 1669, 3024, 3026, 3089, 3111, 3112, 3129, 3130, 3150, 3154, 3162, 3174, 3176, 3182, 3184, 3192, 3200, 3209
Zero-point energy: 700 kJ/mol
Entropy at 298.15 K (vibrations below 60 cm^-1 counted as 60): 537.4 J/(mol K)
Rotational constants (GHz): 2.017, 0.138, 0.134

32
C14H17P
C -2.5023 -5.1011 -0.9892
P -2.7103 -3.3766 -1.5955
C -4.4632 -3.1270 -1.0942
C -1.9027 -2.4928 -0.2371
C -0.9740 -1.5431 -0.4500
C -0.3301 -0.8084 0.6202
C 0.6042 0.1575 0.4723
C 1.1913 0.5760 -0.7852
C 1.9839 1.6523 -0.9665
C 2.3213 2.6845 0.0225
C 1.3884 3.1723 0.9443
C 1.7433 4.1556 1.8598
C 3.0338 4.6734 1.8680
C 3.9648 4.2135 0.9418
C 3.6074 3.2367 0.0223
H -3.1100 -5.7698 -1.5987
H -2.8025 -5.2046 0.0548
H -1.4604 -5.4001 -1.0912
H -5.1062 -3.7508 -1.7152
H -4.6271 -3.3836 -0.0464
H -4.7412 -2.0867 -1.2540
H -2.1863 -2.7305 0.7881
H -0.7046 -1.3085 -1.4735
H -0.6485 -1.0596 1.6255
H 0.9751 0.6391 1.3678
H 1.0257 -0.0602 -1.6451
H 2.4418 1.7757 -1.9413
H 0.3741 2.7996 0.9209
H 1.0078 4.5247 2.5608
H 3.3077 5.4379 2.5808
H 4.9664 4.6197 0.9335
H 4.3322 2.8847 -0.7004